Binding of pairs of molecules, computed (gas phase, best geometry found, against the relaxed molecules far apart, ±0.1 kcal/mol):

pair                                             energy gained on contact (kcal/mol)
C[C@@H](N)O with OC=O                            11.6
C=C(C)[C@@H]1CS1 with dimethylamine, CNC         5.0
COCP with phenol, Oc1ccccc1                      8.7
acetic acid, CC(=O)O with hydrogen peroxide, OO  12.5

16
C[C@@H](N)O and OC=O, energy gained on contact 11.6 kcal/mol
C 0.749 0.992 -0.975
C -0.658 0.757 -0.476
N -0.635 0.518 0.963
O -1.531 1.815 -0.836
H 0.736 1.167 -2.047
H 1.375 0.128 -0.767
H 1.181 1.869 -0.483
H -1.078 -0.131 -0.939
H -0.173 1.287 1.434
H -1.589 0.496 1.305
H -1.075 2.648 -0.694
O 0.541 -1.903 1.577
C 0.643 -2.654 0.494
O 0.304 -2.335 -0.619
H 0.124 -1.028 1.334
H 1.086 -3.626 0.731

24
C=C(C)[C@@H]1CS1 and CNC, energy gained on contact 5.0 kcal/mol
C -0.753 -2.044 -2.762
C -0.248 -0.983 -2.129
C 0.848 -0.139 -2.703
C -0.713 -0.573 -0.780
C -2.069 -0.868 -0.285
S -1.823 0.888 -0.694
H -1.530 -2.654 -2.323
H -0.388 -2.330 -3.739
H 1.174 -0.513 -3.670
H 0.506 0.891 -2.821
H 1.706 -0.119 -2.029
H 0.052 -0.512 -0.014
H -2.754 -1.381 -0.944
H -2.182 -1.076 0.769
C 1.368 1.583 1.434
N 0.354 0.732 2.033
C 0.488 0.674 3.479
H 1.173 1.688 0.367
H 2.348 1.123 1.560
H 1.409 2.587 1.876
H -0.557 1.097 1.785
H -0.332 0.098 3.903
H 0.504 1.663 3.954
H 1.420 0.168 3.733

24
COCP and Oc1ccccc1, energy gained on contact 8.7 kcal/mol
C -1.466 -1.454 2.242
O -1.661 -0.521 1.191
C -3.021 -0.145 1.056
P -3.288 1.047 -0.325
H -1.761 -1.019 3.200
H -2.044 -2.363 2.066
H -0.407 -1.694 2.262
H -3.373 0.319 1.984
H -3.642 -1.028 0.873
H -2.224 1.909 0.014
H -2.540 0.336 -1.288
O -0.059 -1.106 -1.009
C 1.042 -0.312 -1.024
C 1.248 0.694 -0.081
C 2.399 1.472 -0.144
C 3.346 1.259 -1.139
C 3.129 0.254 -2.078
C 1.985 -0.531 -2.025
H -0.630 -0.853 -0.266
H 0.508 0.860 0.691
H 2.553 2.250 0.591
H 4.239 1.865 -1.183
H 3.857 0.077 -2.857
H 1.807 -1.314 -2.748